**Calculated bonds broken and formed (isolated molecules, 298.15 K, bond dissociation enthalpies in kcal/mol, ±0.6 kcal/mol)**

NC(=O)c1cccc(NC(=O)CS)c1 + methane, C → CCS + NC(=O)c1cccc(NC=O)c1; broken C-C in NC(=O)c1cccc(NC(=O)CS)c1 82.2, C-H in methane, C 104.7; formed C-C in CCS 83.7, C-H in NC(=O)c1cccc(NC=O)c1 94.2; ΔH 186.9 - 177.9 = 9.0 kcal/mol